# Geometry of CO[C@H]1CCC[C@H]2OC[C@@H](C(C)(C)C)[C@@H]21, C13H24O2 (calculated, gas phase, Å, at the energy minimum)

Rotational constants (GHz): 0.773, 0.526, 0.362

39
CO[C@H]1CCC[C@H]2OC[C@@H](C(C)(C)C)[C@@H]21 C13H24O2
C -0.3881 -2.8427 2.1063
O -0.0530 -1.9702 1.0515
C 0.2739 -0.6637 1.4835
C 1.6561 -0.6162 2.1479
C 2.1021 0.7978 2.5362
C 1.9934 1.7975 1.3798
C 0.5905 1.6824 0.8497
O 0.2639 2.5503 -0.2124
C -1.0124 2.0715 -0.6279
C -0.9544 0.5209 -0.5669
C -0.9435 -0.1301 -1.9701
C 0.1884 0.4130 -2.8440
C -2.2833 0.1651 -2.6495
C -0.7962 -1.6460 -1.8651
C 0.2979 0.2879 0.3029
H -1.1770 -2.4143 2.7330
H 0.4711 -3.0791 2.7379
H -0.7525 -3.7611 1.6546
H -0.4946 -0.3299 2.1980
H 1.6700 -1.2507 3.0348
H 2.3638 -1.0463 1.4337
H 1.4806 1.1545 3.3622
H 3.1249 0.7617 2.9112
H 2.2015 2.8095 1.7267
H 2.7052 1.5582 0.5867
H -0.1086 1.8801 1.6815
H -1.7783 2.4523 0.0567
H -1.2064 2.4702 -1.6187
H -1.8378 0.1435 -0.0432
H 0.1272 -0.0373 -3.8358
H 1.1681 0.1699 -2.4335
H 0.1364 1.4948 -2.9636
H -2.4475 1.2333 -2.7920
H -2.3194 -0.3078 -3.6318
H -3.1103 -0.2291 -2.0562
H -1.5871 -2.0740 -1.2489
H 0.1535 -1.9305 -1.4170
H -0.8557 -2.0885 -2.8613
H 1.1376 0.0028 -0.3370